Electron affinities of radicals, computed (gas phase, 298.15 K, from a machine-learned potential, ±2 kJ/mol)

| radical | anion | electron affinity (kJ/mol) |
| --- | --- | --- |
| COCCC(=O)[C](O)c1ccco1 | COCCC(=O)[C-](O)c1ccco1 | 167 |
| CCS[CH]C(C)=O | CCS[CH-]C(C)=O | 177 |
| [CH2]C(=O)CSCC | [CH2-]C(=O)CSCC | 198 |
| [CH2]C(=O)NC=Cc1cccc(COC)c1 | [CH2-]C(=O)NC=Cc1cccc(COC)c1 | 211 |
| COC[CH]C(=O)C(O)c1ccco1 | COC[CH-]C(=O)C(O)c1ccco1 | 237 |
| COCc1cccc(C=C[N]C(C)=O)c1 | COCc1cccc(C=C[N-]C(C)=O)c1 | 247 |
| COCCC(=O)C([O])c1ccco1 | COCCC(=O)C([O-])c1ccco1 | 257 |